Computed conformers (gas phase, atoms numbered as in the SMILES, hydrogens last, from a machine-learned potential, ±0.1 kcal/mol)

**NCNC(=O)C(N)N**

conformer,shape,ΔE (kcal/mol)
1,H9-N1-C2-N3 61°; N1-C2-N3-C4 -69°; C2-N3-C4-O5 -1°; N3-C4-C6-N7 -23°; C4-C6-N7-H15 158°; hydrogen bond N8-H···O5 2.19 Å,0.00
2,H9-N1-C2-N3 62°; N1-C2-N3-C4 -68°; C2-N3-C4-O5 -1°; N3-C4-C6-N7 145°; C4-C6-N7-H15 33°,0.06
3,H9-N1-C2-N3 57°; N1-C2-N3-C4 68°; C2-N3-C4-O5 3°; N3-C4-C6-N7 -151°; C4-C6-N7-H15 -51°,1.35
4,H9-N1-C2-N3 -171°; N1-C2-N3-C4 -74°; C2-N3-C4-O5 -6°; N3-C4-C6-N7 17°; C4-C6-N7-H15 -159°,1.72

**NCNC(=O)[C@H](N)[N+](=O)[O-]**

conformer,shape,ΔE (kcal/mol)
1,H11-N1-C2-N3 -58°; N1-C2-N3-C4 -73°; C2-N3-C4-O5 6°; N3-C4-C6-N7 -165°; C4-C6-N7-H17 -163°,0.00
2,H11-N1-C2-N3 -63°; N1-C2-N3-C4 69°; C2-N3-C4-O5 0°; N3-C4-C6-N7 -26°; C4-C6-N7-H17 169°,1.02
3,H11-N1-C2-N3 -166°; N1-C2-N3-C4 -107°; C2-N3-C4-O5 0°; N3-C4-C6-N7 -164°; C4-C6-N7-H17 -163°,1.93
4,H11-N1-C2-N3 75°; N1-C2-N3-C4 -76°; C2-N3-C4-O5 -8°; N3-C4-C6-N7 -34°; C4-C6-N7-H17 -70°,2.17
5,H11-N1-C2-N3 -75°; N1-C2-N3-C4 74°; C2-N3-C4-O5 7°; N3-C4-C6-N7 -21°; C4-C6-N7-H17 169°,2.38

**Nc1ccc([C@H](N)C(=O)NCBr)cc1**

conformer,shape,ΔE (kcal/mol)
1,H15-N1-C2-C3 -27°; C4-C5-C6-N7 -153°; C5-C6-N7-H20 47°; C5-C6-C8-O9 -84°; C6-C8-N10-C11 176°,0.00
2,H15-N1-C2-C3 -156°; C4-C5-C6-N7 -125°; C5-C6-N7-H20 40°; C5-C6-C8-O9 -76°; C6-C8-N10-C11 -167°,0.12
3,H15-N1-C2-C3 27°; C4-C5-C6-N7 -98°; C5-C6-N7-H20 -157°; C5-C6-C8-O9 131°; C6-C8-N10-C11 173°,1.26
4,H15-N1-C2-C3 156°; C4-C5-C6-N7 -97°; C5-C6-N7-H20 -39°; C5-C6-C8-O9 -38°; C6-C8-N10-C11 -174°; hydrogen bond N10-H···N7 2.11 Å,1.49
5,H15-N1-C2-C3 -156°; C4-C5-C6-N7 -96°; C5-C6-N7-H20 84°; C5-C6-C8-O9 -47°; C6-C8-N10-C11 170°; hydrogen bond N10-H···N7 2.11 Å,1.53

**Nc1ccc([C@H](N)C(=O)NCC2CCC2)cc1**

conformer,shape,ΔE (kcal/mol)
1,H18-N1-C2-C3 156°; C4-C5-C6-N7 29°; C5-C6-N7-H23 166°; C5-C6-C8-O9 -80°; C6-C8-N10-C11 -178°,0.00
2,H18-N1-C2-C3 27°; C4-C5-C6-N7 38°; C5-C6-N7-H23 -164°; C5-C6-C8-O9 161°; C6-C8-N10-C11 -174°,0.23
3,H18-N1-C2-C3 27°; C4-C5-C6-N7 38°; C5-C6-N7-H23 -164°; C5-C6-C8-O9 161°; C6-C8-N10-C11 -174°,0.26
4,H18-N1-C2-C3 -157°; C4-C5-C6-N7 27°; C5-C6-N7-H23 49°; C5-C6-C8-O9 -80°; C6-C8-N10-C11 -176°,0.65
5,H18-N1-C2-C3 27°; C4-C5-C6-N7 79°; C5-C6-N7-H23 78°; C5-C6-C8-O9 -48°; C6-C8-N10-C11 172°; hydrogen bond N10-H···N7 2.12 Å,1.27

**Nc1ccc([C@H](N)C(=O)NC[C@H]2CO2)cc1**

conformer,shape,ΔE (kcal/mol)
1,H17-N1-C2-C3 -157°; C4-C5-C6-N7 -152°; C5-C6-N7-H22 165°; C5-C6-C8-O9 -81°; C6-C8-N10-C11 178°,0.00
2,H17-N1-C2-C3 -27°; C4-C5-C6-N7 -155°; C5-C6-N7-H22 50°; C5-C6-C8-O9 -79°; C6-C8-N10-C11 -172°,0.73
3,H17-N1-C2-C3 -27°; C4-C5-C6-N7 59°; C5-C6-N7-H22 34°; C5-C6-C8-O9 89°; C6-C8-N10-C11 -179°,0.94
4,H17-N1-C2-C3 -27°; C4-C5-C6-N7 40°; C5-C6-N7-H22 -166°; C5-C6-C8-O9 164°; C6-C8-N10-C11 -178°,1.41
5,H17-N1-C2-C3 -156°; C4-C5-C6-N7 -95°; C5-C6-N7-H22 -39°; C5-C6-C8-O9 -46°; C6-C8-N10-C11 172°,1.45